Tautomeric equilibria, calculated (isolated molecules, 298.15 K, machine-learned potential, ±1.7 kJ/mol)

tautomer A,tautomer B,ΔH (A to B) (kJ/mol),ΔG (A to B) (kJ/mol)
C=C1C=CC(C(=C)O)S1,CC(=O)c1ccc(C)s1,-129.7,-134.3
C=C(O)c1ccc(C)s1,CC(=O)c1ccc(C)s1,-56.4,-58.6
C=c1ccc(=C(C)O)s1,CC(=O)c1ccc(C)s1,-95.5,-98.0
C=C1C=CC(C(C)=O)S1,CC(=O)c1ccc(C)s1,-86.0,-87.9